## Tautomeric equilibria (calculated, isolated molecules, 298.15 K, ±2 kJ/mol)

| tautomer A | tautomer B | ΔH (A to B) (kJ/mol) | ΔG (A to B) (kJ/mol) | B at equilibrium (%) |
| --- | --- | --- | --- | --- |
| CC(=O)Oc1cocc1S(C)(=O)=O | C=C(O)Oc1cocc1S(C)(=O)=O | 103 | 105 | <1 |